**Cube of single atoms of O, O19, calculated**

Start (Å):
O -0.13 -0.05 -0.08
O 1.12 0.05 0.01
O 2.53 -0.01 0.04
O 2.67 1.16 -0.03
O 2.64 2.30 0.16
O 1.65 2.58 0.07
O 0.39 2.63 -0.03
O -0.08 1.76 -0.09
O 0.01 -0.07 1.88
O 1.80 -0.03 2.63
O 2.65 0.34 2.60
O 2.60 1.76 2.62
O 2.31 2.54 2.63
O 1.10 2.65 2.60
O -0.01 2.43 2.59
O 0.00 1.14 2.63
O 2.63 -0.01 1.24
O 2.69 2.59 1.23
O 0.07 2.66 1.32

Relaxed: 3 O3 and 5 O2
Energy released: 10383 kJ/mol, ±2%

---

**Ladder of single atoms of C and N, C9N8**

Start (Å):
C -0.03 0.06 0.04
C 0.01 1.42 0.06
C 0.03 2.78 -0.00
C -0.04 4.32 0.08
C -0.16 5.74 0.02
C -0.05 7.20 -0.01
C -0.03 8.61 0.09
N 3.10 -0.00 -0.02
N 2.93 1.34 0.04
N 2.91 2.83 -0.07
N 3.05 4.25 0.02
N 2.95 5.82 -0.01
N 3.13 7.23 0.01
N 3.10 8.68 0.09
C 1.49 1.56 -0.12
N 1.52 4.47 -0.04
C 1.46 7.40 -0.04

Relaxed: C9N4 and 2 N2 (nitrogen)
Energy released: 933 kcal/mol, ±2%

Relaxed positions (Å):
C (1.25, 0.70, -0.80); C (1.11, 1.89, -0.64); C (0.95, 3.23, -0.45); C (0.82, 4.43, -0.28); C (0.70, 5.76, -0.09); C (0.60, 6.96, 0.07); C (0.49, 8.30, 0.25); N (2.60, -4.71, 0.61); N (1.98, -4.10, 1.29); N (1.55, -1.79, -1.15); N (4.27, 4.31, -0.85); N (0.20, 10.82, 0.53); N (1.03, 11.47, 1.23); N (1.66, 12.19, 1.81); C (1.41, -0.65, -0.99); N (4.31, 5.40, -0.84); C (0.42, 9.50, 0.43)

Heated to 2200 K, 1.5 ps at each temperature: C9N2 and 3 N2